Calculated geometry (isolated molecules, Å, at the energy minimum):

COC(=O)c1nc(O)c[nH]1, C5H6N2O3:

16
COC(=O)c1nc(O)c[nH]1
C -0.2556 2.0293 -2.4875
O -0.7082 -0.5117 -1.9954
O -0.0023 1.4712 -1.1923
C -0.2806 0.1764 -1.0947
C -0.0170 -0.3696 0.2409
C 0.0723 -1.9372 1.7786
H 1.1439 0.4646 3.5500
N 0.4412 0.2446 1.3217
H -0.5995 -2.3171 -0.2213
H -0.0185 -2.9053 2.2311
H 0.3480 1.5268 -3.2383
O 0.9200 -0.4701 3.5195
H 0.0187 3.0742 -2.4080
N -0.2511 -1.6789 0.4728
H -1.3064 1.9238 -2.7428
C 0.4951 -0.7210 2.2659

Rotational constants (GHz): 3.568, 0.791, 0.650

COc1c[nH]c(C#N)n1, C5H5N3O:

14
COc1c[nH]c(C#N)n1
H -0.2716 3.4505 0.8096
H -2.5121 -0.7998 0.1405
H 0.9006 2.1911 1.2833
N 0.7071 -0.0595 -0.1003
O -0.9126 1.5764 0.4768
C -0.5685 0.3246 0.1490
N 2.5597 -2.9404 -0.9831
H 0.6667 2.5751 -0.4303
C 1.7047 -2.2074 -0.7114
C -1.4485 -0.7289 0.0226
H -0.9610 -2.7362 -0.4928
C 0.1727 2.5002 0.5362
C 0.6203 -1.3506 -0.3811
N -0.6575 -1.7949 -0.3190

Rotational constants (GHz): 4.126, 1.060, 0.848